A distorted molecule, computed forces (eV/Å, ±0.009) and positions (Å). Atoms in the order of the SMILES, hydrogens last

## COP(=O)(OC)OCCl

Energy above the relaxed shape: 0.712 eV

{"atoms": ["C", "O", "P", "O", "O", "C", "O", "C", "Cl", "H", "H", "H", "H", "H", "H", "H", "H"],
 "forces": [[0.132, 1.448, -1.705], [-1.612, 0.297, 1.28], [3.05, 2.908, -1.846], [-2.944, -2.701, 1.988], [1.487, -0.765, -0.786], [1.488, -2.706, -0.044], [0.95, -0.648, 0.975], [-0.271, 1.31, -1.153], [-0.22, 0.066, -0.048], [-0.403, -0.655, 0.114], [0.618, -0.989, 0.39], [0.404, 0.165, 0.256], [0.381, 1.815, -0.564], [-1.266, 1.354, 1.523], [-1.288, -0.033, -1.221], [-0.422, 0.068, 0.511], [-0.082, -0.934, 0.331]],
 "positions": [[0.198, 1.045, 2.021], [0.905, 0.612, 0.78], [-0.013, -0.215, -0.207], [-0.802, -1.242, 0.324], [1.09, -0.68, -1.186], [2.056, -1.629, -0.731], [-0.749, 0.82, -1.192], [-2.119, 0.78, -1.304], [-2.854, 1.9, -0.128], [-0.234, 0.22, 2.536], [-0.556, 1.832, 1.731], [0.95, 1.509, 2.624], [1.574, -2.591, -0.295], [2.67, -2.06, -1.635], [2.801, -1.254, 0.055], [-2.3, 1.137, -2.325], [-2.573, -0.165, -1.151]]}